Geometry, calculated (isolated molecules, Å, at the energy minimum):

CP(C)CC(=O)OC(=O)CCCO, C8H15O4P

Rotational constants (GHz): 1.121, 0.416, 0.374

28
CP(C)CC(=O)OC(=O)CCCO C8H15O4P
H -0.53 -1.77 -1.70
H 0.64 -2.73 1.95
H -1.31 1.96 -3.68
C -1.80 -0.58 -0.55
C 1.39 -2.00 1.62
H -0.07 2.05 -1.20
H -0.91 -0.60 3.20
H -1.92 -0.41 -3.29
O 0.01 2.10 -2.15
H 2.47 1.55 2.35
H 2.36 -2.50 1.61
O -0.48 1.35 0.67
O -2.96 -0.50 -0.79
C -1.15 1.50 -2.70
H -2.03 1.73 -2.09
C -0.24 0.09 2.70
H 2.01 0.76 0.83
C -1.00 -0.00 -2.87
H 1.15 -1.68 0.61
H 3.45 0.22 1.73
C -0.70 0.35 1.30
H -0.22 1.04 3.23
H 0.23 -0.30 -1.12
P 1.48 -0.62 2.82
O -1.40 -0.70 0.80
C 2.43 0.60 1.83
H -0.19 -0.21 -3.56
C -0.68 -0.70 -1.55

CP(C)CC(=O)OC(=O)COc1ccccc1, C12H15O4P

Rotational constants (GHz): 0.502, 0.420, 0.308

32
CP(C)CC(=O)OC(=O)COc1ccccc1 C12H15O4P
O 1.12 0.27 2.49
C -1.18 2.32 -0.60
C 0.76 -1.92 -0.29
H -0.02 2.51 3.02
O 1.40 -0.15 -1.84
H -2.64 -2.04 -2.14
C -0.72 -1.12 -2.03
C 0.99 1.19 1.75
H 0.59 3.28 1.54
C -0.24 -2.82 0.11
O 1.56 1.21 0.47
C -1.46 -2.86 -0.54
H -0.43 1.59 -0.90
H -0.83 3.32 -0.86
C 0.12 2.38 1.95
H 3.16 -1.06 -1.21
P -1.58 2.26 1.19
C -1.92 0.47 1.39
H -2.90 0.27 0.95
C 2.66 -0.09 -1.22
H -0.04 -3.47 0.95
C 0.51 -1.07 -1.36
C 2.64 0.42 0.22
H -0.88 -0.44 -2.86
O 3.53 0.21 0.99
H -2.22 -3.56 -0.22
H -1.18 -0.17 0.91
H 3.25 0.61 -1.80
H -2.10 2.14 -1.15
H -1.96 0.23 2.45
C -1.69 -2.01 -1.62
H 1.69 -1.91 0.25

CP(C)CC(=O)OC(=O)CS, C6H11O3PS

Rotational constants (GHz): 1.367, 0.487, 0.426

22
CP(C)CC(=O)OC(=O)CS C6H11O3PS
H -1.52 2.40 -1.02
H -0.05 -0.50 1.33
H -1.11 1.97 2.95
H -1.44 -1.34 0.60
C 0.18 1.15 -0.92
C 1.82 -2.03 -1.78
H -1.82 0.71 -1.50
O 0.45 -0.15 -1.38
H 2.87 -2.28 -1.72
H 1.37 -3.52 -0.01
C -1.14 -0.57 1.31
H 1.53 -1.85 -2.81
H -1.48 -0.88 2.30
C 1.55 -0.82 -0.93
H -1.18 3.19 1.68
C -1.29 1.36 -0.80
H 0.16 2.02 1.70
O 2.16 -0.54 0.06
P -1.96 1.02 0.91
O 1.04 1.93 -0.67
C -0.91 2.16 1.89
S 0.80 -3.42 -1.21

CP(C)CC(=O)OC(=O)C[N+](=O)[O-], C6H10NO5P

Rotational constants (GHz): 1.190, 0.433, 0.390

23
CP(C)CC(=O)OC(=O)C[N+](=O)[O-] C6H10NO5P
H -0.58 1.70 0.94
H -0.38 0.05 1.57
O -2.72 1.36 -0.84
N -2.64 0.70 -1.87
H -3.42 -1.12 -1.20
C 1.83 0.57 -0.54
O -2.68 1.14 -3.00
O -0.26 -0.33 -1.19
H -2.40 -1.21 -2.67
C -1.32 -1.10 -0.81
H 3.45 -0.45 1.88
C 2.40 -0.30 2.11
H 2.31 -0.11 3.18
O -1.34 -1.89 0.07
H -0.14 1.44 2.63
H 1.84 -1.20 1.85
P 1.79 1.19 1.23
C -0.00 1.07 1.61
C 1.04 -0.67 -0.74
O 1.38 -1.79 -0.58
H 1.46 1.37 -1.18
C -2.51 -0.77 -1.69
H 2.88 0.37 -0.77